## Conformers, computed (isolated molecules, atoms numbered as in the SMILES, hydrogens last, from a machine-learned potential, ±0.004 eV)

### C=C/C=C(/[SiH3])C(=O)OC

{"conformer": "1", "shape": "C1-C2-C3-C4 -180°; C3-C4-C6-O7 -1°; C4-C6-O8-C9 -180°", "delta_e_ev": 0.000}
{"conformer": "2", "shape": "C1-C2-C3-C4 -180°; C3-C4-C6-O7 180°; C4-C6-O8-C9 -180°", "delta_e_ev": 0.057}
{"conformer": "3", "shape": "C1-C2-C3-C4 39°; C3-C4-C6-O7 -123°; C4-C6-O8-C9 -180°", "delta_e_ev": 0.267}
{"conformer": "4", "shape": "C1-C2-C3-C4 -44°; C3-C4-C6-O7 -43°; C4-C6-O8-C9 176°", "delta_e_ev": 0.285}

### F[C@H]1N[C@H]1Cc1ccccc1

{"conformer": "1", "shape": "N3-C4-C5-C6 160°; C4-C5-C6-C7 -83°", "delta_e_ev": 0.000}
{"conformer": "2", "shape": "N3-C4-C5-C6 -81°; C4-C5-C6-C7 -103°", "delta_e_ev": 0.002}
{"conformer": "3", "shape": "N3-C4-C5-C6 162°; C4-C5-C6-C7 -80°", "delta_e_ev": 0.066}
{"conformer": "4", "shape": "N3-C4-C5-C6 -73°; C4-C5-C6-C7 -78°", "delta_e_ev": 0.101}

### CP(C)[C@H](S)C(=O)c1ncc(C=O)o1

{"conformer": "1", "shape": "C1-P2-C4-S5 168°; P2-C4-S5-H22 -83°; P2-C4-C6-O7 82°; C4-C6-C8-N9 -7°; C10-C11-C12-O13 1°", "delta_e_ev": 0.000}
{"conformer": "2", "shape": "C1-P2-C4-S5 -57°; P2-C4-S5-H22 -82°; P2-C4-C6-O7 91°; C4-C6-C8-N9 -12°; C10-C11-C12-O13 0°", "delta_e_ev": 0.000}
{"conformer": "3", "shape": "C1-P2-C4-S5 168°; P2-C4-S5-H22 -84°; P2-C4-C6-O7 82°; C4-C6-C8-N9 -8°; C10-C11-C12-O13 180°", "delta_e_ev": 0.040}
{"conformer": "4", "shape": "C1-P2-C4-S5 -178°; P2-C4-S5-H22 -58°; P2-C4-C6-O7 44°; C4-C6-C8-N9 7°; C10-C11-C12-O13 1°", "delta_e_ev": 0.051}
{"conformer": "5", "shape": "C1-P2-C4-S5 -77°; P2-C4-S5-H22 -66°; P2-C4-C6-O7 73°; C4-C6-C8-N9 -4°; C10-C11-C12-O13 179°", "delta_e_ev": 0.078}

### OCCOCOCF

{"conformer": "1", "shape": "H9-O1-C2-C3 -54°; O1-C2-C3-O4 62°; C2-C3-O4-C5 -173°; C3-O4-C5-O6 -69°; O4-C5-O6-C7 -71°", "delta_e_ev": 0.000}
{"conformer": "2", "shape": "H9-O1-C2-C3 44°; O1-C2-C3-O4 -69°; C2-C3-O4-C5 158°; C3-O4-C5-O6 -73°; O4-C5-O6-C7 -73°", "delta_e_ev": 0.026}
{"conformer": "3", "shape": "H9-O1-C2-C3 65°; O1-C2-C3-O4 -59°; C2-C3-O4-C5 -76°; C3-O4-C5-O6 83°; O4-C5-O6-C7 75°", "delta_e_ev": 0.038}
{"conformer": "4", "shape": "H9-O1-C2-C3 -47°; O1-C2-C3-O4 58°; C2-C3-O4-C5 89°; C3-O4-C5-O6 71°; O4-C5-O6-C7 70°", "delta_e_ev": 0.053}
{"conformer": "5", "shape": "H9-O1-C2-C3 -180°; O1-C2-C3-O4 -59°; C2-C3-O4-C5 -67°; C3-O4-C5-O6 79°; O4-C5-O6-C7 64°", "delta_e_ev": 0.122}